## Calculated geometry and vibrations (isolated molecules, Å, at the energy minimum)

### C=C[C@H]1CC[C@H](F)[C@H](OC)C1, C9H15FO

26
C=C[C@H]1CC[C@H](F)[C@H](OC)C1
H -0.81 1.60 0.97
H 2.86 3.55 -1.08
F -1.54 -2.31 1.33
H 1.07 0.32 -1.06
O -1.18 -0.91 -1.17
H -0.99 1.64 -0.78
H 0.79 -1.95 0.16
H -2.44 -0.10 0.24
H -2.01 -2.10 -2.56
C 1.41 -0.07 1.03
C -1.37 -0.28 0.08
H -2.18 -2.71 -0.90
H 2.47 -0.26 0.89
C -0.84 -1.11 1.24
H 1.30 0.46 1.98
H 1.52 2.75 0.78
H -1.03 -0.57 2.17
C 2.35 2.59 -1.13
H 0.98 -2.00 1.92
C 0.64 -1.39 1.09
C -2.19 -1.82 -1.53
C 1.62 2.14 -0.11
H 2.47 2.01 -2.03
H -3.18 -1.35 -1.46
C -0.61 1.05 0.05
C 0.90 0.83 -0.10

Vibrational wavenumbers, cm⁻¹: 50, 73, 85, 122, 200, 216, 251, 261, 305, 335, 351, 366, 402, 495, 523, 631, 663, 689, 800, 832, 896, 921, 937, 959, 992, 1005, 1020, 1040, 1068, 1085, 1119, 1121, 1163, 1174, 1188, 1217, 1226, 1249, 1275, 1293, 1321, 1327, 1338, 1345, 1376, 1387, 1392, 1404, 1423, 1465, 1480, 1485, 1494, 1500, 1503, 1525, 1692, 3004, 3011, 3013, 3026, 3040, 3053, 3057, 3087, 3098, 3099, 3110, 3124, 3142, 3144, 3235
Zero-point energy: 6.218 eV
Entropy at 298.15 K (vibrations below 60 cm^-1 counted as 60): 437.8 J/(mol K)
Rotational constants (GHz): 1.920, 0.707, 0.590

### C=C[C@H]1CC[C@H](F)[C@@H](OC)C1, C9H15FO

26
C=C[C@H]1CC[C@H](F)[C@@H](OC)C1
H 0.77 2.16 0.45
C 0.47 0.46 1.73
H -1.42 -1.14 -0.68
H 1.81 0.29 -3.47
C 0.34 -0.03 -1.17
H 0.06 0.48 -3.72
H -1.17 -1.75 2.40
F 2.34 1.25 -1.38
O 0.60 -0.89 -2.26
H 0.24 1.06 2.61
H 1.03 -0.41 2.08
C 1.31 1.26 0.75
H 0.88 -1.00 -4.25
C 1.61 0.45 -0.49
H 2.23 -0.42 -0.27
H -1.42 0.85 0.80
C -0.50 -0.82 -0.18
C -0.83 -0.02 1.08
H -3.37 0.35 2.09
H -0.22 0.85 -1.52
H 0.05 -1.73 0.09
C -2.87 -0.55 2.44
C 0.86 -0.23 -3.49
H -3.41 -1.18 3.13
H 2.25 1.58 1.20
C -1.64 -0.85 2.03

Vibrational wavenumbers, cm⁻¹: 53, 75, 82, 115, 191, 217, 232, 258, 308, 329, 363, 370, 418, 485, 509, 537, 598, 689, 797, 866, 898, 929, 937, 980, 1010, 1018, 1019, 1056, 1062, 1113, 1119, 1155, 1163, 1175, 1188, 1195, 1233, 1257, 1268, 1291, 1316, 1321, 1330, 1347, 1363, 1378, 1391, 1402, 1423, 1466, 1483, 1492, 1499, 1500, 1507, 1524, 1694, 2979, 3011, 3013, 3023, 3033, 3039, 3056, 3088, 3098, 3099, 3100, 3131, 3142, 3144, 3235
Zero-point energy: 6.211 eV
Entropy at 298.15 K (vibrations below 60 cm^-1 counted as 60): 440.8 J/(mol K)
Rotational constants (GHz): 1.924, 0.661, 0.522

### C=C[C@H]1CC[C@@H](F)[C@@H](OC)C1, C9H15FO

26
C=C[C@H]1CC[C@@H](F)[C@@H](OC)C1
C -1.82 -0.60 -0.16
O 1.54 -0.69 -1.87
H 0.05 -0.24 1.86
H -1.05 -1.59 -1.92
H 0.72 -1.60 -0.21
H 0.77 1.42 -0.61
C 0.18 1.87 2.01
C 0.60 -0.69 -0.82
H 0.66 -1.97 -3.26
H 2.42 -1.82 -3.28
H -1.72 1.53 0.12
C 0.53 1.88 3.30
C -0.09 0.64 1.21
H 0.65 0.96 3.85
C -1.54 0.62 0.71
C 1.55 -1.87 -2.63
H -2.23 0.65 1.55
H -2.83 -0.58 -0.55
H -1.72 -1.51 0.44
H 1.63 -2.76 -1.99
H 0.72 2.80 3.82
C -0.85 -0.70 -1.32
H 0.07 2.81 1.48
H 1.90 0.50 0.38
C 0.87 0.54 0.03
F -1.04 0.40 -2.16

Vibrational wavenumbers, cm⁻¹: 50, 76, 86, 124, 192, 198, 236, 261, 285, 347, 348, 386, 426, 498, 522, 598, 680, 695, 799, 860, 900, 933, 937, 954, 959, 1017, 1021, 1025, 1077, 1092, 1118, 1148, 1165, 1174, 1184, 1198, 1239, 1245, 1279, 1291, 1316, 1326, 1343, 1365, 1377, 1384, 1391, 1410, 1422, 1465, 1479, 1482, 1491, 1503, 1504, 1520, 1694, 2950, 2997, 3007, 3035, 3042, 3051, 3060, 3073, 3090, 3096, 3105, 3132, 3141, 3143, 3234
Zero-point energy: 6.215 eV
Entropy at 298.15 K (vibrations below 60 cm^-1 counted as 60): 438.5 J/(mol K)
Rotational constants (GHz): 1.872, 0.692, 0.572

### C=C[C@H]1CC[C@H](F)C[C@H]1N(C)C, C10H18FN

30
C=C[C@H]1CC[C@H](F)C[C@H]1N(C)C
H -0.74 0.32 3.07
H 1.02 0.50 3.13
H 0.68 0.14 -2.89
H 0.24 -0.99 3.70
H 1.51 1.16 -1.74
C 0.38 0.18 0.56
C 1.44 -1.72 1.62
C 0.48 -0.48 -0.83
H -0.85 1.66 1.54
H -1.08 -1.14 -3.10
C 0.20 -0.21 2.94
H -0.45 2.37 -2.60
H -1.52 1.05 -2.13
H 1.41 -1.05 -0.87
F 0.33 3.01 -0.26
C -1.29 -1.69 -2.19
C -0.59 1.57 -1.88
H 1.30 0.77 0.70
N 0.29 -0.83 1.63
C -0.76 2.17 -0.50
C -0.81 1.13 0.60
H 1.37 -2.39 2.47
C -0.64 -1.47 -1.05
C 0.59 0.60 -1.91
H -1.64 2.80 -0.46
H -1.73 0.55 0.50
H 2.39 -1.17 1.68
H -0.91 -2.05 -0.18
H -2.06 -2.45 -2.25
H 1.45 -2.33 0.72

Vibrational wavenumbers, cm⁻¹: 55, 91, 112, 126, 167, 187, 218, 240, 286, 328, 341, 364, 381, 403, 440, 481, 517, 530, 601, 690, 714, 786, 830, 874, 905, 913, 935, 952, 994, 1011, 1042, 1052, 1066, 1071, 1079, 1100, 1117, 1124, 1170, 1186, 1200, 1223, 1232, 1288, 1292, 1313, 1324, 1340, 1348, 1370, 1381, 1395, 1400, 1412, 1422, 1443, 1456, 1472, 1478, 1486, 1499, 1506, 1508, 1513, 1527, 1686, 2916, 2936, 2943, 3034, 3043, 3051, 3053, 3072, 3090, 3091, 3094, 3104, 3115, 3136, 3144, 3145, 3160, 3231
Zero-point energy: 7.337 eV
Entropy at 298.15 K (vibrations below 60 cm^-1 counted as 60): 452.8 J/(mol K)
Rotational constants (GHz): 1.106, 0.840, 0.573

### C=C[C@H]1CC[C@@H](F)C[C@@H]1N(C)C, C10H18FN

30
C=C[C@H]1CC[C@@H](F)C[C@@H]1N(C)C
H 3.26 -0.40 -0.88
C -1.62 0.91 1.10
H -3.15 -0.41 1.89
N 1.23 -0.15 -1.18
C -1.92 -1.53 0.55
H -0.12 2.55 -0.80
H 2.17 -0.65 -2.97
H -2.21 -2.50 0.94
H 0.45 0.53 1.44
H 1.57 2.64 1.75
H 2.35 -0.01 0.58
C 1.14 2.97 0.82
H -1.70 1.65 1.89
C 1.23 -0.86 -2.45
C 2.33 -0.59 -0.35
C -0.08 -0.18 -0.53
C 0.29 2.20 0.14
F -2.81 -1.26 -0.51
H 1.42 3.95 0.46
H 2.30 -1.66 -0.10
C -0.17 0.85 0.60
C -0.52 -1.56 -0.01
H 0.41 -0.51 -3.07
H -2.27 1.25 0.28
H -1.52 -0.74 2.48
H -0.47 -2.31 -0.81
H 0.16 -1.89 0.79
H 1.15 -1.95 -2.35
H -0.80 0.12 -1.30
C -2.10 -0.45 1.60

Vibrational wavenumbers, cm⁻¹: 65, 77, 86, 111, 175, 188, 237, 250, 254, 262, 339, 351, 358, 402, 422, 468, 502, 524, 540, 672, 709, 790, 853, 863, 896, 924, 946, 959, 987, 1013, 1015, 1061, 1073, 1083, 1100, 1103, 1119, 1127, 1179, 1186, 1191, 1218, 1252, 1267, 1309, 1317, 1318, 1330, 1350, 1371, 1375, 1393, 1399, 1404, 1420, 1444, 1463, 1472, 1475, 1486, 1489, 1500, 1504, 1511, 1525, 1692, 2946, 2950, 3007, 3028, 3034, 3040, 3042, 3067, 3068, 3076, 3090, 3094, 3096, 3117, 3125, 3136, 3146, 3232
Zero-point energy: 7.317 eV
Entropy at 298.15 K (vibrations below 60 cm^-1 counted as 60): 460.0 J/(mol K)
Rotational constants (GHz): 1.100, 0.806, 0.552

### C=C[C@H]1CC[C@H](N)C[C@@H]1C#N, C9H14N2

25
C=C[C@H]1CC[C@H](N)C[C@@H]1C#N
C -1.34 1.31 -1.85
H 0.51 -2.09 -0.57
N 2.49 -1.65 -1.27
H -1.95 0.29 2.78
C 1.22 -1.25 -0.68
H -3.29 1.51 2.47
H -0.53 -0.99 1.47
C 1.46 -0.67 0.71
C -2.37 1.06 2.15
H 2.18 0.15 0.61
C -0.50 0.90 0.45
H 2.34 -2.09 -2.17
C -0.73 0.32 -0.96
H -1.45 -0.51 -0.86
H 1.27 0.63 -1.70
C 0.16 -0.16 1.33
H 0.20 1.74 0.33
C -1.78 1.45 1.02
H 0.36 0.26 2.31
N -1.80 2.11 -2.55
H -2.25 2.23 0.43
C 0.57 -0.20 -1.57
H 2.94 -2.34 -0.68
H 1.91 -1.43 1.35
H 0.37 -0.62 -2.56

Vibrational wavenumbers, cm⁻¹: 82, 95, 128, 133, 211, 248, 258, 272, 328, 349, 368, 422, 455, 494, 543, 568, 596, 674, 793, 850, 863, 902, 919, 944, 982, 998, 1022, 1033, 1052, 1078, 1084, 1112, 1124, 1139, 1186, 1241, 1257, 1267, 1304, 1309, 1332, 1334, 1349, 1355, 1371, 1404, 1419, 1432, 1461, 1490, 1498, 1506, 1658, 1692, 2288, 2942, 3002, 3024, 3030, 3036, 3043, 3076, 3088, 3092, 3150, 3160, 3244, 3496, 3582
Zero-point energy: 5.966 eV
Entropy at 298.15 K (vibrations below 60 cm^-1 counted as 60): 424.9 J/(mol K)
Rotational constants (GHz): 1.475, 0.873, 0.577